Isomers (computed, isolated molecules, 298.15 K, machine-learned potential, ±0.3 kcal/mol):

C14H12N6O

| isomer | relative enthalpy (kcal/mol) |
| --- | --- |
| O[C@H](c1cnccn1)n1cnc(/N=C/c2ccccn2)c1 | 0.0 |
| O[C@H](c1cnccn1)n1cnc(/N=C\c2ccccn2)c1 | 8.8 |

C15H26NOPS3

| isomer | relative enthalpy (kcal/mol) |
| --- | --- |
| CP(C)[C@]12SNC[C@H]1CSC[C@H]2C(=O)[C@@H]1CCCCSC1 | 0.0 |
| CP(C)[C@]12SNC[C@H]1CSC[C@@H]2C(=O)[C@H]1CCCCSC1 | 3.1 |
| CP(C)[C@]12SNC[C@@H]1CSC[C@H]2C(=O)[C@@H]1CCCCSC1 | 5.1 |
| CP(C)[C@]12SNC[C@@H]1CSC[C@H]2C(=O)[C@H]1CCCCSC1 | 5.7 |

C7H11NO3

| isomer | relative enthalpy (kcal/mol) |
| --- | --- |
| COC(=O)C/C=C/C(=O)CN | 0.0 |
| COC(=O)C/C=C\C(=O)CN | 0.2 |

C9H11NO

| isomer | relative enthalpy (kcal/mol) |
| --- | --- |
| N#CC[C@H]1CCC=C1[C@@H]1CO1 | 0.0 |
| N#CC[C@H]1CCC=C1[C@H]1CO1 | 1.4 |